## Computed electron affinities of radicals (gas phase, 298.15 K, machine-learned potential, ±2 kJ/mol)

radical,anion,electron affinity (kJ/mol)
COC(=O)CC=Cc1cccc([NH])c1,COC(=O)CC=Cc1cccc([NH-])c1,172.7
COC(=O)[CH]C=Cc1cccc(N)c1,COC(=O)[CH-]C=Cc1cccc(N)c1,182.8
COC(=O)[CH]C=Cc1cccc(SC)c1,COC(=O)[CH-]C=Cc1cccc(SC)c1,194.9
COC(=O)[CH]C=Cc1cccc(S)c1,COC(=O)[CH-]C=Cc1cccc(S)c1,199.8
COC(=O)[CH]C=Cc1cccc(S(C)(=O)=O)c1,COC(=O)[CH-]C=Cc1cccc(S(C)(=O)=O)c1,221.4
[CH2]S(=O)(=O)c1cccc(C=CCC(=O)OC)c1,[CH2-]S(=O)(=O)c1cccc(C=CCC(=O)OC)c1,238.3
COC(=O)CC=Cc1cccc([S])c1,COC(=O)CC=Cc1cccc([S-])c1,239.1